Computed reaction enthalpies from bond strengths (gas phase, 298.15 K, bond dissociation enthalpies in kJ/mol, ±2 kJ/mol):

FC(F)(F)C1CCCCN1 + methane (C) -> CC(F)(F)F + piperidine (C1CCNCC1)
Broken: C-C in FC(F)(F)C1CCCCN1 390, C-H in methane (C) 438
Formed: C-C in CC(F)(F)F 430, C-H in piperidine (C1CCNCC1) 384
ΔH = 828 - 814 = 14 kJ/mol

FC1CCCC(C(F)(F)F)N1 + hydrogen chloride (Cl) -> FC1CCCC(Cl)(C(F)(F)F)N1 + hydrogen ([H][H])
Broken: C-H in FC1CCCC(C(F)(F)F)N1 387, Cl-H in hydrogen chloride (Cl) 431
Formed: C-Cl in FC1CCCC(Cl)(C(F)(F)F)N1 319, H-H in hydrogen ([H][H]) 435
ΔH = 818 - 754 = 64 kJ/mol